# Isomers (calculated, isolated molecules, 298.15 K)

## C13H14F3N5O3 (±1.4 kJ/mol)

isomer: enthalpy above the lowest of these (kJ/mol)
C[C@]1([C@H](O)c2ccncc2NO)Cc2nc(OC(F)(F)F)[nH]c2N1: 3
C[C@]1([C@@H](O)c2ccncc2NO)Cc2nc(OC(F)(F)F)[nH]c2N1: 0

## C5H7NO2S (±1.7 kJ/mol)

CSCC(=O)[C@H](O)C#N: 16
C/C(=C\C#N)S(C)(=O)=O: 51
C[S@](=O)/C=C(\O)CC#N: 67
C/C(C#N)=C\S(C)(=O)=O: 70
CS[C@H](O)C(=O)CC#N: 0

## C8H8N4O3 (±3 kJ/mol)

COC(=O)/C(=C/C=N/O)c1ccnnn1: 270
C=C(NC(C)=O)c1ncncc1[N+](=O)[O-]: 198
NC(=O)c1ncnc2c1[C@H](/C=N/O)CO2: 0
O=C(O)c1cocc1CCc1nn[nH]n1: 2
CC(=O)Nc1ncnc2c1[C@H]([N+](=O)[O-])C2: 185

## C4H4BrN (±1.2 kJ/mol)

Brc1cc[nH]c1: 0
C/C(Br)=C\C#N: 31
C#C[C@H]1C[N@]1Br: 334
N#CC/C=C/Br: 54
N#C/C=C\CBr: 42
C#CC(=N)CBr: 176

## C11H12F2N2O2 (±1.1 kJ/mol)

CN(/C=C/C(F)F)Cc1ccc([N+](=O)[O-])cc1: 0
CN(/C=C\C(F)F)Cc1ccc([N+](=O)[O-])cc1: 19

## C13H15FO (±1 kJ/mol)

C=C[C@H](CF)O/C=C/Cc1ccccc1: 0
C=C[C@H](CF)O/C=C\Cc1ccccc1: 2

## C8H16Si (±0.8 kJ/mol)

C=C[C@@H]1CC[C@@H]([SiH3])CC1: 0
C=C[C@@H]1CC[C@H]([SiH3])CC1: 6

## C13H17NO (±1 kJ/mol)

c1ccc(CN[C@]23CCO[C@H]2CC3)cc1: 0
c1ccc(CN[C@]23CCO[C@@H]2CC3)cc1: 116